Geometry (computed, isolated molecules, Å, at the energy minimum):

COC(CCC(=O)O)(OC)c1ccc(C)cc1, C13H18O4:

Rotational constants (GHz): 0.564, 0.320, 0.245

35
COC(CCC(=O)O)(OC)c1ccc(C)cc1 C13H18O4
C 1.50 -1.83 0.19
H 0.06 -2.93 -2.17
H 1.88 -0.88 0.55
O -2.10 -1.12 -0.29
H -0.37 -2.90 0.04
H -0.56 -1.99 -3.54
C 0.70 4.45 1.50
H 0.71 1.12 -1.77
H -3.98 -0.58 -0.77
C -0.73 -0.85 -0.48
H -2.78 -0.22 -2.03
O 1.68 -3.80 1.58
H -1.67 -2.51 -2.25
H 1.80 -1.89 -0.86
H 3.92 -3.56 1.30
H 1.01 5.11 0.69
C 0.32 3.10 0.96
O -0.39 -0.92 -1.85
C -2.97 -0.22 -0.96
C 0.72 2.68 -0.30
H -0.14 4.92 2.01
H -0.77 2.52 2.72
C -0.66 -2.16 -2.47
H -1.37 0.29 1.86
H -2.87 0.79 -0.58
C -0.44 2.21 1.73
C -0.36 0.55 -0.01
H -0.29 -1.79 1.38
C -0.77 0.96 1.26
O 3.54 -2.83 0.80
C 0.39 1.42 -0.79
C 2.20 -2.93 0.93
H 1.52 4.37 2.21
H 1.30 3.36 -0.92
C -0.01 -1.92 0.34

COC(CCC(C)=O)(OC)C1CC1, C10H18O3:

Rotational constants (GHz): 1.150, 0.459, 0.429

31
COC(CCC(C)=O)(OC)C1CC1 C10H18O3
C -0.76 -0.96 -2.68
H 0.16 -1.08 1.81
C -1.86 -0.84 2.42
C 0.27 -0.02 -0.74
O -2.94 -1.05 1.92
O -0.07 0.13 -2.10
H -0.90 -1.78 4.08
H -0.63 2.54 -1.27
C 0.26 2.58 -0.65
H -0.30 -1.91 -2.42
H 2.23 -0.85 -2.30
H 0.26 3.36 0.10
H 2.89 -1.96 -1.08
H 1.39 1.21 0.66
H -2.56 -1.23 4.40
O 1.14 -1.12 -0.55
C 0.91 1.28 -0.31
H 2.45 2.72 -0.99
H -0.36 0.58 1.98
C 1.56 2.21 -1.30
C -0.67 -0.40 1.60
C -0.96 -0.35 0.11
C -1.63 -0.99 3.90
H -1.73 0.39 -0.10
H 2.99 -0.21 -0.83
H 1.52 1.92 -2.34
H -0.69 -0.81 -3.76
H -1.81 -0.97 -2.39
H -1.35 -1.32 -0.20
H -1.21 -0.07 4.31
C 2.38 -1.02 -1.24

COC(CCC(C)=O)(OC)SC, C8H16O3S:

Rotational constants (GHz): 1.168, 0.648, 0.526

28
COC(CCC(C)=O)(OC)SC C8H16O3S
C 1.00 2.47 -1.83
C 0.92 2.27 -0.35
H -2.80 -1.51 0.61
H 0.17 -3.63 1.48
H 2.34 0.19 1.00
H 0.38 0.69 1.81
C -0.14 -0.64 0.23
H -3.63 -1.19 -0.93
H 3.08 -0.70 -0.33
H 0.30 3.25 -2.14
O 1.08 -0.62 -0.46
C -0.40 0.62 1.05
H 0.79 -3.03 -0.08
H 0.71 1.55 -2.33
C 2.25 -0.68 0.36
H 2.25 -1.59 0.97
C -0.44 1.90 0.22
H -0.73 2.72 0.87
H -1.18 1.81 -0.58
C -2.86 -0.84 -0.25
H -0.94 -3.34 0.13
H 2.01 2.75 -2.12
C -0.04 -3.00 0.63
H -1.34 0.49 1.58
O -0.22 -1.69 1.16
O 1.87 2.41 0.38
S -1.31 -0.86 -1.17
H -3.12 0.17 0.08

COC(CCC(C)=O)OC, C7H14O3:

Rotational constants (GHz): 1.936, 0.913, 0.832

24
COC(CCC(C)=O)OC C7H14O3
H 0.06 -2.42 0.22
H -0.32 1.22 3.31
C -0.91 0.50 -1.47
C 0.64 -1.88 0.98
H -1.13 -0.42 1.87
O -0.06 -1.63 -2.10
H -0.49 1.48 -1.27
H 1.68 -2.18 0.90
O 0.59 -0.48 0.77
C 0.15 -0.44 -2.00
C 1.45 0.18 -2.43
H 1.21 1.31 2.39
H -1.65 0.61 -2.26
H -1.83 -1.11 -0.38
H 1.92 0.65 -1.56
H 0.20 2.76 2.59
C -1.59 -0.06 -0.22
O -0.53 1.43 1.26
H 1.26 0.97 -3.16
H -2.51 0.47 -0.01
C 0.19 1.68 2.45
H 0.26 -2.14 1.97
C -0.69 0.08 1.00
H 2.11 -0.57 -2.86

COC(CCCO)(OC)c1ccc([N+](=O)[O-])cc1, C12H17NO5:

Rotational constants (GHz): 0.607, 0.252, 0.208

35
COC(CCCO)(OC)c1ccc([N+](=O)[O-])cc1 C12H17NO5
C 0.30 -1.76 2.15
H 0.95 -2.56 2.48
C 0.67 -0.90 1.12
H -1.74 1.07 -1.36
O -0.52 -3.35 4.18
H 3.13 1.70 -1.58
N -1.32 -2.48 3.85
C -1.42 0.28 1.36
C 0.49 -1.23 -2.74
H -1.58 -0.80 -2.85
H 1.68 2.71 -1.67
C -0.74 0.75 -1.64
H -2.74 -0.46 2.90
H 1.32 -1.21 -2.03
H 1.62 -1.01 0.63
H -1.07 -1.34 -1.27
H 1.83 1.28 -2.71
H 0.30 3.95 1.09
C -0.92 -1.58 2.77
C 0.60 2.91 0.99
C 2.06 1.69 -1.72
H 0.38 2.37 1.91
H 1.67 2.86 0.80
C 0.15 1.05 -0.43
O -0.14 2.39 -0.11
C -1.80 -0.57 2.39
H 0.77 -0.61 -3.59
O 0.31 -2.53 -3.27
H -0.43 1.41 -2.46
O -2.41 -2.32 4.36
C -0.79 -0.70 -2.11
H 0.13 -3.13 -2.54
H -2.07 1.09 1.06
C -0.19 0.12 0.72
O 1.53 0.88 -0.68

COC(CCCl)(OC)N(C)C, C7H16ClNO2:

Rotational constants (GHz): 1.367, 0.582, 0.509

27
COC(CCCl)(OC)N(C)C C7H16ClNO2
Cl -2.31 -0.00 3.51
H -0.61 -1.85 -1.95
C 1.98 -0.88 -1.11
H 2.84 -1.53 -0.97
H 0.22 -0.58 2.29
C -0.54 -0.52 1.52
H -0.95 -1.52 1.41
H 2.32 0.16 -1.18
H -0.31 1.86 -1.60
C -0.60 0.88 -1.97
H 1.12 1.46 2.31
H -1.57 -1.96 -0.48
H -1.54 0.99 -2.51
H -2.45 0.44 1.20
C -1.33 -1.32 -1.32
H 2.34 0.56 1.38
N -0.84 -0.03 -0.86
C 0.13 -0.10 0.21
H -1.25 1.46 2.01
O 0.68 1.19 0.30
H 0.16 0.53 -2.68
O 1.15 -1.07 0.03
H 1.47 -1.15 -2.03
C 1.62 1.38 1.34
H 2.13 2.31 1.12
C -1.63 0.45 1.91
H -2.24 -1.16 -1.89